## Computed conformers (isolated molecules, atoms numbered as in the SMILES, hydrogens last, from a machine-learned potential, ±0.4 kJ/mol)

### C#CCc1cccc(/C=C/C2CC2)c1

| conformer | shape | energy above the lowest (kJ/mol) |
| --- | --- | --- |
| 1 | C2-C3-C4-C5 -79°; C7-C8-C9-C10 12°; C9-C10-C11-C12 147° | 0.00 |
| 2 | C2-C3-C4-C5 15°; C7-C8-C9-C10 11°; C9-C10-C11-C12 89° | 3.04 |
| 3 | C2-C3-C4-C5 78°; C7-C8-C9-C10 167°; C9-C10-C11-C12 -19° | 4.82 |
| 4 | C2-C3-C4-C5 -86°; C7-C8-C9-C10 -165°; C9-C10-C11-C12 19° | 4.94 |
| 5 | C2-C3-C4-C5 80°; C7-C8-C9-C10 -163°; C9-C10-C11-C12 -88° | 5.48 |

### C#CCc1cccc(/C=C\C2CC2)c1

| conformer | shape | energy above the lowest (kJ/mol) |
| --- | --- | --- |
| 1 | C2-C3-C4-C5 150°; C7-C8-C9-C10 -143°; C9-C10-C11-C12 159° | 0.00 |
| 2 | C2-C3-C4-C5 -143°; C7-C8-C9-C10 147°; C9-C10-C11-C12 -162° | 0.25 |
| 3 | C2-C3-C4-C5 -106°; C7-C8-C9-C10 -142°; C9-C10-C11-C12 -135° | 3.63 |
| 4 | C2-C3-C4-C5 -113°; C7-C8-C9-C10 152°; C9-C10-C11-C12 -49° | 7.08 |
| 5 | C2-C3-C4-C5 17°; C7-C8-C9-C10 148°; C9-C10-C11-C12 -48° | 7.87 |

### C#CCc1cccc(/C=C/CC(=O)O)c1

| conformer | shape | energy above the lowest (kJ/mol) |
| --- | --- | --- |
| 1 | C2-C3-C4-C5 -32°; C7-C8-C9-C10 163°; C9-C10-C11-C12 -130°; C10-C11-C12-O13 -8°; C11-C12-O14-H26 179° | 0.00 |
| 2 | C2-C3-C4-C5 23°; C7-C8-C9-C10 -168°; C9-C10-C11-C12 -130°; C10-C11-C12-O13 -14°; C11-C12-O14-H26 178° | 0.35 |
| 3 | C2-C3-C4-C5 97°; C7-C8-C9-C10 -13°; C9-C10-C11-C12 -130°; C10-C11-C12-O13 -16°; C11-C12-O14-H26 178° | 1.72 |
| 4 | C2-C3-C4-C5 -98°; C7-C8-C9-C10 -173°; C9-C10-C11-C12 -129°; C10-C11-C12-O13 -9°; C11-C12-O14-H26 179° | 1.88 |
| 5 | C2-C3-C4-C5 -85°; C7-C8-C9-C10 -10°; C9-C10-C11-C12 -129°; C10-C11-C12-O13 -16°; C11-C12-O14-H26 178° | 1.93 |